Calculated bond lengths and angles (isolated molecules, atoms numbered as in the SMILES, hydrogens last)

**C=C[C@@H]1CN1C(C)=O**

| bond | length (Å) |
| --- | --- |
| C1=C2 | 1.333 |
| C2-C3 | 1.473 |
| C3-C4 | 1.497 |
| C4-N5 | 1.442 |
| N5-C6 | 1.404 |
| C6-C7 | 1.503 |
| C6=O8 | 1.210 |
| N5-C3 | 1.471 |
| C1-H9 | 1.079 |
| C1-H10 | 1.082 |
| C2-H11 | 1.085 |
| C3-H12 | 1.083 |
| C4-H13 | 1.080 |
| C4-H14 | 1.082 |
| C7-H15 | 1.085 |
| C7-H16 | 1.089 |
| C7-H17 | 1.089 |

| angle | value (degrees) |
| --- | --- |
| C1-C2-C3 | 123.3 |
| C2-C3-C4 | 118.8 |
| C2-C3-N5 | 119.3 |
| C4-C3-N5 | 58.1 |
| C3-C4-N5 | 60.0 |
| C4-N5-C6 | 119.3 |
| C4-N5-C3 | 61.8 |
| C6-N5-C3 | 120.8 |
| N5-C6-C7 | 113.6 |
| N5-C6-O8 | 122.3 |
| C7-C6-O8 | 123.9 |

**CC(C)c1cccc(NCC2CC2)c1**

| bond | length (Å) |
| --- | --- |
| C1-C2 | 1.528 |
| C2-C3 | 1.527 |
| C2-C4 | 1.512 |
| C4:C5 | 1.400 |
| C5:C6 | 1.385 |
| C6:C7 | 1.393 |
| C7:C8 | 1.395 |
| C8-N9 | 1.391 |
| N9-C10 | 1.449 |
| C10-C11 | 1.499 |
| C11-C12 | 1.505 |
| C12-C13 | 1.505 |
| C8:C14 | 1.403 |
| C14:C4 | 1.386 |
| C13-C11 | 1.498 |
| C1-H15 | 1.089 |
| C1-H16 | 1.091 |
| C1-H17 | 1.091 |
| C2-H18 | 1.093 |
| C3-H19 | 1.089 |
| C3-H20 | 1.090 |
| C3-H21 | 1.090 |
| C5-H22 | 1.082 |
| C6-H23 | 1.082 |
| C7-H24 | 1.080 |
| N9-H25 | 1.008 |
| C10-H26 | 1.100 |
| C10-H27 | 1.092 |
| C11-H28 | 1.081 |
| C12-H29 | 1.081 |
| C12-H30 | 1.079 |
| C13-H31 | 1.080 |
| C13-H32 | 1.079 |
| C14-H33 | 1.085 |

| angle | value (degrees) |
| --- | --- |
| C1-C2-C3 | 110.7 |
| C1-C2-C4 | 111.2 |
| C3-C2-C4 | 111.5 |
| C2-C4-C5 | 120.9 |
| C2-C4-C14 | 120.2 |
| C5-C4-C14 | 118.9 |
| C4-C5-C6 | 119.8 |
| C5-C6-C7 | 121.3 |
| C6-C7-C8 | 119.6 |
| C7-C8-N9 | 122.2 |
| C7-C8-C14 | 118.6 |
| N9-C8-C14 | 119.1 |
| C8-N9-C10 | 120.1 |
| N9-C10-C11 | 109.8 |

**C(#Cc1nccnn1)c1ccccc1**

| bond | length (Å) |
| --- | --- |
| C1#C2 | 1.209 |
| C2-C3 | 1.427 |
| C3:N4 | 1.346 |
| N4:C5 | 1.321 |
| C5:C6 | 1.393 |
| C6:N7 | 1.328 |
| N7:N8 | 1.328 |
| C1-C9 | 1.426 |
| C9:C10 | 1.399 |
| C10:C11 | 1.388 |
| C11:C12 | 1.391 |
| C12:C13 | 1.391 |
| C13:C14 | 1.388 |
| N8:C3 | 1.342 |
| C14:C9 | 1.399 |
| C5-H15 | 1.082 |
| C6-H16 | 1.080 |
| C10-H17 | 1.080 |
| C11-H18 | 1.080 |
| C12-H19 | 1.081 |
| C13-H20 | 1.081 |
| C14-H21 | 1.080 |

| angle | value (degrees) |
| --- | --- |
| C2-C1-C9 | 180.0 |
| C1-C2-C3 | 179.8 |
| C2-C3-N4 | 117.5 |
| C2-C3-N8 | 116.2 |
| N4-C3-N8 | 126.3 |
| C3-N4-C5 | 114.5 |
| N4-C5-C6 | 121.0 |
| C5-C6-N7 | 121.5 |
| C6-N7-N8 | 118.5 |
| N7-N8-C3 | 118.2 |
| C1-C9-C10 | 120.2 |
| C1-C9-C14 | 120.2 |
| C10-C9-C14 | 119.7 |
| C9-C10-C11 | 120.0 |

**OC[C@@H]1CC[C@@H]2CCCCC[C@@H]21**

| bond | length (Å) |
| --- | --- |
| O1-C2 | 1.424 |
| C2-C3 | 1.509 |
| C3-C4 | 1.527 |
| C4-C5 | 1.536 |
| C5-C6 | 1.551 |
| C6-C7 | 1.525 |
| C7-C8 | 1.529 |
| C8-C9 | 1.526 |
| C9-C10 | 1.524 |
| C10-C11 | 1.530 |
| C11-C12 | 1.531 |
| C12-C3 | 1.540 |
| C12-C6 | 1.546 |
| O1-H13 | 0.958 |
| C2-H14 | 1.094 |
| C2-H15 | 1.095 |
| C3-H16 | 1.095 |
| C4-H17 | 1.093 |
| C4-H18 | 1.090 |
| C5-H19 | 1.090 |
| C5-H20 | 1.091 |
| C6-H21 | 1.094 |
| C7-H22 | 1.095 |
| C7-H23 | 1.093 |
| C8-H24 | 1.094 |
| C8-H25 | 1.092 |
| C9-H26 | 1.092 |
| C9-H27 | 1.095 |
| C10-H28 | 1.094 |
| C10-H29 | 1.092 |
| C11-H30 | 1.090 |
| C11-H31 | 1.095 |
| C12-H32 | 1.092 |

| angle | value (degrees) |
| --- | --- |
| O1-C2-C3 | 108.4 |
| C2-C3-C4 | 113.4 |
| C2-C3-C12 | 116.8 |
| C4-C3-C12 | 103.7 |
| C3-C4-C5 | 103.9 |
| C4-C5-C6 | 106.3 |
| C5-C6-C7 | 111.9 |
| C5-C6-C12 | 105.8 |
| C7-C6-C12 | 116.9 |
| C6-C7-C8 | 115.4 |
| C7-C8-C9 | 112.7 |
| C8-C9-C10 | 115.7 |
| C9-C10-C11 | 116.3 |
| C10-C11-C12 | 112.8 |

**OC[C@@H]1CC[C@@H]2CCCCC[C@H]21**

| bond | length (Å) |
| --- | --- |
| O1-C2 | 1.421 |
| C2-C3 | 1.514 |
| C3-C4 | 1.528 |
| C4-C5 | 1.531 |
| C5-C6 | 1.548 |
| C6-C7 | 1.525 |
| C7-C8 | 1.533 |
| C8-C9 | 1.533 |
| C9-C10 | 1.531 |
| C10-C11 | 1.527 |
| C11-C12 | 1.523 |
| C12-C3 | 1.533 |
| C12-C6 | 1.543 |
| O1-H13 | 0.959 |
| C2-H14 | 1.097 |
| C2-H15 | 1.089 |
| C3-H16 | 1.096 |
| C4-H17 | 1.091 |
| C4-H18 | 1.095 |
| C5-H19 | 1.090 |
| C5-H20 | 1.090 |
| C6-H21 | 1.093 |
| C7-H22 | 1.093 |
| C7-H23 | 1.094 |
| C8-H24 | 1.093 |
| C8-H25 | 1.091 |
| C9-H26 | 1.091 |
| C9-H27 | 1.094 |
| C10-H28 | 1.094 |
| C10-H29 | 1.092 |
| C11-H30 | 1.093 |
| C11-H31 | 1.095 |
| C12-H32 | 1.099 |

| angle | value (degrees) |
| --- | --- |
| O1-C2-C3 | 113.2 |
| C2-C3-C4 | 113.9 |
| C2-C3-C12 | 113.4 |
| C4-C3-C12 | 102.5 |
| C3-C4-C5 | 103.6 |
| C4-C5-C6 | 105.3 |
| C5-C6-C7 | 113.0 |
| C5-C6-C12 | 106.0 |
| C7-C6-C12 | 113.8 |
| C6-C7-C8 | 114.9 |
| C7-C8-C9 | 115.7 |
| C8-C9-C10 | 113.6 |
| C9-C10-C11 | 116.4 |
| C10-C11-C12 | 114.7 |

**OC[C@@H]1CC[C@H]2CCCCC[C@@H]21**

| bond | length (Å) |
| --- | --- |
| O1-C2 | 1.426 |
| C2-C3 | 1.517 |
| C3-C4 | 1.549 |
| C4-C5 | 1.530 |
| C5-C6 | 1.528 |
| C6-C7 | 1.524 |
| C7-C8 | 1.531 |
| C8-C9 | 1.530 |
| C9-C10 | 1.531 |
| C10-C11 | 1.528 |
| C11-C12 | 1.521 |
| C12-C3 | 1.551 |
| C12-C6 | 1.536 |
| O1-H13 | 0.958 |
| C2-H14 | 1.095 |
| C2-H15 | 1.094 |
| C3-H16 | 1.093 |
| C4-H17 | 1.089 |
| C4-H18 | 1.090 |
| C5-H19 | 1.090 |
| C5-H20 | 1.095 |
| C6-H21 | 1.095 |
| C7-H22 | 1.093 |
| C7-H23 | 1.094 |
| C8-H24 | 1.092 |
| C8-H25 | 1.092 |
| C9-H26 | 1.093 |
| C9-H27 | 1.091 |
| C10-H28 | 1.091 |
| C10-H29 | 1.094 |
| C11-H30 | 1.094 |
| C11-H31 | 1.092 |
| C12-H32 | 1.098 |

| angle | value (degrees) |
| --- | --- |
| O1-C2-C3 | 109.3 |
| C2-C3-C4 | 111.4 |
| C2-C3-C12 | 115.2 |
| C4-C3-C12 | 105.2 |
| C3-C4-C5 | 105.7 |
| C4-C5-C6 | 104.7 |
| C5-C6-C7 | 112.5 |
| C5-C6-C12 | 101.4 |
| C7-C6-C12 | 113.7 |
| C6-C7-C8 | 115.8 |
| C7-C8-C9 | 115.8 |
| C8-C9-C10 | 115.6 |
| C9-C10-C11 | 112.6 |
| C10-C11-C12 | 114.6 |